Geometry (calculated, isolated molecules, Å, at the energy minimum):

51
C15H27N3O4S2
O 0.583 0.781 -1.397
C -0.064 0.065 -0.658
C 3.343 -2.922 -2.346
H -5.054 2.964 -0.724
H 0.328 -2.088 -2.130
C -2.120 4.756 -0.513
H -4.036 3.383 0.633
H 1.352 1.790 2.449
C -1.878 1.665 -0.554
H 0.635 -4.094 -0.886
C 0.442 -1.289 -0.163
O -1.314 2.610 0.355
C -0.939 3.832 -0.280
H 2.307 -0.777 0.846
C 2.502 -2.907 2.743
C 1.516 -3.452 -0.961
H 2.774 -3.958 2.833
H -1.710 -0.135 0.523
H -1.757 5.617 -1.079
N 0.762 1.231 1.855
N -1.342 0.367 -0.273
C -3.393 1.648 -0.465
C -3.306 4.118 -1.238
C 1.613 -2.733 1.513
O -0.772 -0.661 2.427
H -0.438 -1.872 0.126
H -2.991 3.712 -2.204
H 3.267 -3.036 0.203
C 1.080 -2.031 -1.340
C 2.279 -3.476 0.353
H 1.797 -4.113 -2.853
H 0.635 -3.185 1.714
H 4.219 -3.015 -1.709
S 2.574 -1.262 -2.048
H 2.438 -4.516 0.637
H -0.432 3.593 -1.220
S 0.616 -0.289 2.386
H -1.548 1.931 -1.559
H -3.693 1.080 0.419
H -3.761 1.102 -1.335
H -4.022 4.910 -1.462
H 3.653 -2.997 -3.384
O 1.421 -0.375 3.562
H 3.422 -2.330 2.633
C 1.362 -1.273 1.077
H -2.469 5.132 0.452
N 2.370 -3.953 -2.034
H -0.215 4.304 0.382
H -0.044 1.693 1.439
H 2.020 -2.591 3.660
C -4.014 3.045 -0.404
SMILES: C[C@@H]1C[C@@H]2NCS[C@@H]2[C@H](C(=O)N[C@H]2CCCCCO2)[C@H]1S(N)(=O)=O